Electron affinities of radicals (computed, gas phase, 298.15 K, ±1.9 kJ/mol):

radical	anion	electron affinity (kJ/mol)
CS(=O)[C]1CCCCC1	CS(=O)[C-]1CCCCC1	132.4
[CH2]S(=O)C1CCCCC1	[CH2-]S(=O)C1CCCCC1	165.4
CC(=O)[CH]C1=CCC1	CC(=O)[CH-]C1=CCC1	172.2
[CH2]C(=O)CC1=CCC1	[CH2-]C(=O)CC1=CCC1	190.0
[NH]c1cccc(Br)c1	[NH-]c1cccc(Br)c1	194.6
[C]#CCC1C=C1N(C)C	[C-]#CCC1C=C1N(C)C	280.6
[NH]C(=O)C=CCBr	[NH-]C(=O)C=CCBr	309.7